## Calculated electron affinities of radicals (isolated molecules, 298.15 K, ±1.9 kJ/mol)

| radical | anion | electron affinity (kJ/mol) |
| --- | --- | --- |
| O=C1[CH]CC(CO)O1 | O=C1[CH-]CC(CO)O1 | 188.6 |
| [O]CC1CCC(=O)O1 | O=C1CCC(C[O-])O1 | 243.3 |
| [NH]c1ccc(COS(=O)(=O)c2ccccc2)cc1 | [NH-]c1ccc(COS(=O)(=O)c2ccccc2)cc1 | 219.6 |